**Proton affinities (calculated, gas phase, 298.15 K, ±1.9 kJ/mol)**

CN(C)c1ccsc1

ion formed: atom; proton affinity (kJ/mol)
C[NH+](C)c1ccsc1: N; 931.1

c1cc2snnc2cn1

c1cc2snnc2c[nH+]1: N; 899.2
c1cc2sn[nH+]c2cn1: N; 845.3
c1cc2s[nH+]nc2cn1: N; 828.9

O=C(O)CP(=O)(O)O

O=C(O)CP(O)(O)=[OH+]: O; 860.5

CC(C#N)C(N)=O

CC(C#N)C(N)=[OH+]: O; 821.8
CC(C#[NH+])C(N)=O: N; 789.8

COC(=O)CP(C)C

COC(=O)C[PH+](C)C: P; 952.7
COC(=[OH+])CP(C)C: O; 855.8
C[OH+]C(=O)CP(C)C: O; 784.6

Sc1nccc(Br)n1

Sc1nc(Br)cc[nH+]1: N; 883.1
Sc1nccc(Br)[nH+]1: N; 872.7
[SH2+]c1nccc(Br)n1: S; 753.8

FCC=COCCCl

FCC=C[OH+]CCCl: O; 799.3

C=C(C)CC(O)O

C=C(C)CC(O)[OH2+]: O; 801.4